Conformers (calculated, gas phase, atoms numbered as in the SMILES, hydrogens last, from a machine-learned potential, ±0.4 kJ/mol)

N#CN1[C@H](C(F)(F)F)[C@@H](S)CCO[C@@H]1F

| conformer | shape | relative energy (kJ/mol) |
| --- | --- | --- |
| 1 | N3-C4-C5-F6 52°; C4-C9-S10-H18 55° | 0.00 |
| 2 | N3-C4-C5-F6 -70°; C4-C9-S10-H18 -63° | 2.45 |
| 3 | N3-C4-C5-F6 171°; C4-C9-S10-H18 65° | 2.86 |
| 4 | N3-C4-C5-F6 -83°; C4-C9-S10-H18 178° | 7.41 |
| 5 | N3-C4-C5-F6 50°; C4-C9-S10-H18 -172° | 9.68 |

N#CN1[C@H](C(F)(F)F)[C@H](S)CCO[C@@H]1F

| conformer | shape | relative energy (kJ/mol) |
| --- | --- | --- |
| 1 | N3-C4-C5-F6 55°; C4-C9-S10-H18 -56° | 0.00 |
| 2 | N3-C4-C5-F6 54°; C4-C9-S10-H18 161° | 4.76 |
| 3 | N3-C4-C5-F6 160°; C4-C9-S10-H18 -74° | 10.70 |
| 4 | N3-C4-C5-F6 66°; C4-C9-S10-H18 -64° | 11.70 |
| 5 | N3-C4-C5-F6 56°; C4-C9-S10-H18 -76° | 12.28 |

N#C[P@@H]CC1CCC1

| conformer | shape | relative energy (kJ/mol) |
| --- | --- | --- |
| 1 | C2-P3-C4-C5 49°; P3-C4-C5-C6 170° | 0.00 |
| 2 | C2-P3-C4-C5 60°; P3-C4-C5-C6 -73° | 3.39 |
| 3 | C2-P3-C4-C5 -71°; P3-C4-C5-C6 -168° | 3.48 |
| 4 | C2-P3-C4-C5 -79°; P3-C4-C5-C6 179° | 4.20 |
| 5 | C2-P3-C4-C5 169°; P3-C4-C5-C6 -175° | 4.58 |

CP(C)/C=C/[C@@H](O)c1ccc(F)cc1

| conformer | shape | relative energy (kJ/mol) |
| --- | --- | --- |
| 1 | C1-P2-C4-C5 131°; C4-C5-C6-O7 -3°; C5-C6-O7-H24 172°; C5-C6-C8-C9 -65° | 0.00 |
| 2 | C1-P2-C4-C5 136°; C4-C5-C6-O7 123°; C5-C6-O7-H24 -52°; C5-C6-C8-C9 -106° | 0.58 |
| 3 | C1-P2-C4-C5 136°; C4-C5-C6-O7 122°; C5-C6-O7-H24 -54°; C5-C6-C8-C9 61° | 0.64 |
| 4 | C1-P2-C4-C5 133°; C4-C5-C6-O7 129°; C5-C6-O7-H24 171°; C5-C6-C8-C9 102° | 2.89 |

CP(C)/C=C\[C@@H](O)c1ccc(F)cc1

| conformer | shape | relative energy (kJ/mol) |
| --- | --- | --- |
| 1 | C1-P2-C4-C5 -148°; C4-C5-C6-O7 146°; C5-C6-O7-H24 177°; C5-C6-C8-C9 -76° | 0.00 |
| 2 | C1-P2-C4-C5 118°; C4-C5-C6-O7 130°; C5-C6-O7-H24 -57°; C5-C6-C8-C9 83° | 0.61 |
| 3 | C1-P2-C4-C5 114°; C4-C5-C6-O7 135°; C5-C6-O7-H24 -58°; C5-C6-C8-C9 90° | 0.70 |

O=C[C@@H]1C[C@H]1C(=O)O

| conformer | shape | relative energy (kJ/mol) |
| --- | --- | --- |
| 1 | O1-C2-C3-C4 34°; C4-C5-C6-O7 32°; C5-C6-O8-H14 179° | 0.00 |
| 2 | O1-C2-C3-C4 -147°; C4-C5-C6-O7 27°; C5-C6-O8-H14 -180° | 3.16 |
| 3 | O1-C2-C3-C4 32°; C4-C5-C6-O7 -148°; C5-C6-O8-H14 -180° | 4.94 |